Enthalpies of isomers (calculated, isolated molecules, 298.15 K, ±1 kJ/mol)

C10H13F3O:

isomer                               relative enthalpy (kJ/mol)
O=C1CC[C@@H](C(F)(F)F)C[C@H]1C1CC1   0.0
O=C1CC[C@@H](C(F)(F)F)C[C@@H]1C1CC1  2.4

C15H28O:

isomer                                          relative enthalpy (kJ/mol)
CC(C)(C)[C@@H]1[C@@H](CO)CCC[C@@H]2CCC[C@H]21   0.0
CC(C)(C)[C@@H]1[C@H](CO)CCC[C@@H]2CCC[C@H]21    12.8
CC(C)(C)[C@@H]1[C@@H](CO)CCC[C@H]2CCC[C@H]21    18.2
CC(C)(C)[C@@H]1[C@@H](CO)CCC[C@@H]2CCC[C@@H]21  32.1

C6H9NO2:

isomer            relative enthalpy (kJ/mol)
C=C/C=N/OC(=O)CC  0.0
C=C/C=N\OC(=O)CC  3.1

C5H5BrOS:

isomer              relative enthalpy (kJ/mol)
OCc1cscc1Br         0.0
C=C/C=C(\S)C(=O)Br  39.0
CSc1cocc1Br         53.6
CSc1occc1Br         55.7
COc1ccc(Br)s1       56.4
CSc1ccc(Br)o1       57.0